Geometry and vibrations (computed, isolated molecules, Å, at the energy minimum):

Sc1ccncc1-c1ccccc1, C11H9NS:

Harmonic vibrations (cm^-1): 42, 84, 95, 163, 214, 256, 282, 314, 373, 412, 429, 470, 545, 575, 627, 648, 704, 714, 756, 780, 782, 840, 865, 933, 939, 952, 993, 994, 1010, 1012, 1024, 1055, 1097, 1100, 1126, 1174, 1199, 1214, 1241, 1286, 1312, 1338, 1355, 1427, 1478, 1504, 1536, 1589, 1619, 1626, 1653, 2709, 3161, 3175, 3179, 3182, 3191, 3195, 3200, 3210
Zero-point energy: 4.585 eV
Entropy at 298.15 K (vibrations below 60 cm^-1 counted as 60): 428.5 J/(mol K)
Rotational constants (GHz): 1.295, 0.516, 0.407

22
Sc1ccncc1-c1ccccc1 C11H9NS
S -1.4136 1.5624 1.9075
C -1.5642 1.1761 0.2003
C -2.6288 1.7602 -0.4871
C -2.7707 1.5239 -1.8441
N -1.9354 0.7622 -2.5564
C -0.9285 0.2054 -1.8868
C -0.6840 0.3570 -0.5185
C 0.4783 -0.3347 0.0846
C 1.7695 -0.0580 -0.3678
C 2.8654 -0.7197 0.1759
C 2.6823 -1.6667 1.1766
C 1.3983 -1.9542 1.6293
C 0.3030 -1.2935 1.0865
H -0.2513 0.9344 2.1132
H -3.3282 2.4033 0.0288
H -3.5910 1.9736 -2.3882
H -0.2588 -0.4220 -2.4637
H 1.9109 0.6849 -1.1413
H 3.8602 -0.4930 -0.1803
H 3.5338 -2.1804 1.5997
H 1.2489 -2.6967 2.4003
H -0.6962 -1.5243 1.4315

Sc1ccncc1Br, C5H4BrNS:

Harmonic vibrations (cm^-1): 128, 180, 190, 231, 276, 377, 418, 445, 532, 689, 730, 748, 838, 935, 941, 992, 1042, 1100, 1154, 1215, 1249, 1302, 1425, 1495, 1573, 1610, 2706, 3182, 3185, 3200
Zero-point energy: 2.113 eV
Entropy at 298.15 K (vibrations below 60 cm^-1 counted as 60): 367.2 J/(mol K)
Rotational constants (GHz): 1.657, 1.000, 0.624

12
Sc1ccncc1Br C5H4BrNS
S -0.5364 -2.5640 0.0164
C -0.2208 -0.8460 -0.0322
C -1.0173 -0.0644 -0.8759
C -0.8025 1.2998 -0.9503
N 0.1392 1.9455 -0.2537
C 0.8988 1.2086 0.5504
C 0.7594 -0.1697 0.6930
Br 1.9284 -1.0521 1.8804
H 0.4012 -2.8650 0.9214
H -1.7963 -0.5265 -1.4660
H -1.4159 1.9087 -1.6007
H 1.6623 1.7253 1.1170

Sc1ccncc1Cc1ccccc1, C12H11NS:

Harmonic vibrations (cm^-1): 32, 50, 64, 146, 183, 222, 253, 279, 300, 366, 410, 428, 441, 469, 525, 588, 627, 656, 702, 711, 744, 756, 817, 844, 856, 863, 911, 944, 951, 959, 992, 993, 1009, 1018, 1050, 1080, 1102, 1118, 1174, 1191, 1201, 1218, 1224, 1230, 1269, 1298, 1337, 1351, 1375, 1439, 1478, 1488, 1510, 1532, 1594, 1623, 1632, 1652, 2688, 3031, 3074, 3150, 3168, 3176, 3177, 3188, 3197, 3199, 3208
Zero-point energy: 5.364 eV
Entropy at 298.15 K (vibrations below 60 cm^-1 counted as 60): 453.0 J/(mol K)
Rotational constants (GHz): 1.172, 0.406, 0.356

25
Sc1ccncc1Cc1ccccc1 C12H11NS
S -2.3907 -1.2421 -0.1349
C -0.7842 -1.9475 0.0156
C -0.6711 -3.1449 0.7182
C 0.5684 -3.7607 0.8086
N 1.6817 -3.2629 0.2673
C 1.5546 -2.1155 -0.4002
C 0.3652 -1.4098 -0.5769
C 0.3530 -0.1414 -1.3801
C 0.1283 1.1133 -0.5622
C -0.6245 2.1648 -1.0857
C -0.8225 3.3317 -0.3550
C -0.2679 3.4607 0.9132
C 0.4840 2.4177 1.4435
C 0.6788 1.2517 0.7118
H -2.0061 0.0361 -0.2405
H -1.5361 -3.5843 1.1952
H 0.6726 -4.6924 1.3487
H 2.4633 -1.7227 -0.8438
H -0.4235 -0.2056 -2.1462
H 1.3073 -0.0577 -1.9048
H -1.0625 2.0647 -2.0712
H -1.4129 4.1346 -0.7735
H -0.4248 4.3636 1.4860
H 0.9154 2.5092 2.4305
H 1.2542 0.4394 1.1365

Sc1cnccc1-c1ccccc1, C11H9NS:

Harmonic vibrations (cm^-1): 48, 81, 100, 172, 215, 225, 282, 308, 383, 410, 439, 450, 542, 585, 624, 627, 711, 720, 753, 777, 784, 850, 862, 931, 939, 955, 986, 992, 1008, 1016, 1035, 1056, 1067, 1101, 1140, 1174, 1200, 1202, 1246, 1294, 1313, 1334, 1358, 1431, 1478, 1504, 1539, 1579, 1624, 1628, 1654, 2705, 3157, 3179, 3180, 3183, 3192, 3199, 3200, 3210
Zero-point energy: 4.583 eV
Entropy at 298.15 K (vibrations below 60 cm^-1 counted as 60): 428.8 J/(mol K)
Rotational constants (GHz): 1.332, 0.519, 0.404

22
Sc1cnccc1-c1ccccc1 C11H9NS
S -2.2443 1.4142 0.6841
C -0.8270 1.7046 -0.3278
C -0.6849 2.8976 -1.0429
N 0.3307 3.1672 -1.8567
C 1.2708 2.2271 -1.9894
C 1.2262 1.0136 -1.3224
C 0.1656 0.7262 -0.4630
C 0.1156 -0.5730 0.2438
C -0.0357 -0.6344 1.6304
C -0.0584 -1.8622 2.2812
C 0.0660 -3.0413 1.5550
C 0.2200 -2.9884 0.1738
C 0.2488 -1.7615 -0.4775
H -2.8875 2.5232 0.3028
H -1.4417 3.6685 -0.9541
H 2.0922 2.4609 -2.6531
H 2.0192 0.2902 -1.4525
H -0.1220 0.2801 2.2012
H -0.1700 -1.8962 3.3555
H 0.0440 -3.9954 2.0618
H 0.3130 -3.9012 -0.3975
H 0.3591 -1.7198 -1.5528

Sc1cnccc1Cl, C5H4ClNS:

Harmonic vibrations (cm^-1): 98, 140, 216, 235, 322, 424, 427, 483, 538, 696, 734, 764, 836, 932, 935, 983, 1052, 1104, 1158, 1214, 1254, 1301, 1426, 1500, 1588, 1604, 2722, 3166, 3190, 3219
Zero-point energy: 2.124 eV
Entropy at 298.15 K (vibrations below 60 cm^-1 counted as 60): 361.0 J/(mol K)
Rotational constants (GHz): 1.902, 1.459, 0.826

12
Sc1cnccc1Cl C5H4ClNS
S -1.7987 1.1944 -1.6574
C -0.6119 0.5427 -0.5432
C 0.0617 1.4494 0.2871
N 0.9808 1.1139 1.1837
C 1.2826 -0.1835 1.2964
C 0.6864 -1.1723 0.5308
C -0.2745 -0.8013 -0.4000
Cl -1.0239 -2.0263 -1.3561
H -2.1214 0.0304 -2.2283
H -0.1702 2.5048 0.2068
H 2.0333 -0.4416 2.0305
H 0.9559 -2.2106 0.6497

c1ccc(-c2ccncc2-c2ccccc2)cc1, C17H13N:

Harmonic vibrations (cm^-1): 48, 50, 62, 99, 100, 132, 234, 253, 272, 315, 361, 391, 410, 413, 506, 527, 564, 593, 618, 626, 628, 653, 711, 712, 735, 760, 774, 793, 802, 856, 861, 862, 933, 936, 956, 990, 990, 996, 1006, 1007, 1012, 1016, 1023, 1036, 1055, 1064, 1098, 1099, 1102, 1172, 1174, 1198, 1200, 1201, 1236, 1274, 1309, 1313, 1323, 1340, 1356, 1357, 1433, 1476, 1481, 1511, 1533, 1545, 1590, 1621, 1628, 1634, 1652, 1653, 3163, 3174, 3176, 3177, 3180, 3183, 3190, 3191, 3196, 3198, 3200, 3208, 3209
Zero-point energy: 6.800 eV
Entropy at 298.15 K (vibrations below 60 cm^-1 counted as 60): 489.2 J/(mol K)
Rotational constants (GHz): 0.500, 0.444, 0.261

31
c1ccc(-c2ccncc2-c2ccccc2)cc1 C17H13N
C 2.2611 -1.0760 2.8031
C 1.5827 0.1184 2.5802
C 0.4820 0.1503 1.7341
C 0.0386 -1.0162 1.1065
C -1.1561 -1.0066 0.2306
C -2.1680 -1.9425 0.4482
C -3.3117 -1.9209 -0.3349
N -3.5141 -1.0379 -1.3160
C -2.5414 -0.1534 -1.5293
C -1.3463 -0.0802 -0.8059
C -0.3390 0.9308 -1.2023
C 0.9847 0.5631 -1.4578
C 1.9145 1.5106 -1.8636
C 1.5369 2.8413 -2.0183
C 0.2219 3.2165 -1.7701
C -0.7107 2.2663 -1.3673
C 0.7187 -2.2120 1.3430
C 1.8277 -2.2413 2.1813
H 3.1206 -1.0977 3.4579
H 1.9110 1.0262 3.0662
H -0.0400 1.0811 1.5593
H -2.0722 -2.6640 1.2477
H -4.1050 -2.6372 -0.1639
H -2.7007 0.5416 -2.3454
H 1.2824 -0.4700 -1.3389
H 2.9338 1.2100 -2.0614
H 2.2621 3.5785 -2.3322
H -0.0791 4.2482 -1.8865
H -1.7315 2.5625 -1.1643
H 0.3855 -3.1174 0.8529
H 2.3513 -3.1722 2.3470